## Effects of one substituent, calculated (gas phase, 298.15 K, ±0.5 kcal/mol)

### Bond dissociation enthalpy

substituent	molecule	product	bond dissociation enthalpy (kcal/mol)
methylthio	COC(=O)CCC(C)SC	[CH2]C(=O)OC + [CH2]C(C)SC	85.5
ethyl	CCC(C)CCC(=O)OC	[CH2]C(C)CC + [CH2]C(=O)OC	85.7
methylsulfonyl	COC(=O)CCC(C)S(C)(=O)=O	[CH2]C(=O)OC + [CH2]C(C)S(C)(=O)=O	86.4
trifluoromethyl	COC(=O)CCC(C)C(F)(F)F	[CH2]C(=O)OC + [CH2]C(C)C(F)(F)F	86.5
cyclopropyl	COC(=O)CCC(C)C1CC1	[CH2]C(=O)OC + [CH2]C(C)C1CC1	86.6
methoxycarbonyl	COC(=O)CCC(C)C(=O)OC	[CH2]C(=O)OC + [CH2]C(C)C(=O)OC	87.1
phenyl	COC(=O)CCC(C)c1ccccc1	[CH2]C(=O)OC + [CH2]C(C)c1ccccc1	87.3
acetyl	COC(=O)CCC(C)C(C)=O	[CH2]C(=O)OC + [CH2]C(C)C(C)=O	88.1

substituent	molecule	product	bond dissociation enthalpy (kcal/mol)
ethyl	CCCNC(=O)C(N)C(=O)O	CCC[N]C(=O)C(N)C(=O)O + [H]	111.2
H	CNC(=O)C(N)C(=O)O	C[N]C(=O)C(N)C(=O)O + [H]	111.2
tert-butyl	CC(C)(C)CNC(=O)C(N)C(=O)O	CC(C)(C)C[N]C(=O)C(N)C(=O)O + [H]	111.2
ethynyl	C#CCNC(=O)C(N)C(=O)O	C#CC[N]C(=O)C(N)C(=O)O + [H]	111.8
methylthio	CSCNC(=O)C(N)C(=O)O	CSC[N]C(=O)C(N)C(=O)O + [H]	112.0
trifluoromethyl	NC(C(=O)O)C(=O)NCC(F)(F)F	NC(C(=O)O)C(=O)[N]CC(F)(F)F + [H]	112.3
fluoro	NC(C(=O)O)C(=O)NCF	NC(C(=O)O)C(=O)[N]CF + [H]	112.5
aminomethyl	NCCNC(=O)C(N)C(=O)O	NCC[N]C(=O)C(N)C(=O)O + [H]	113.7

### Proton affinity

substituent	molecule	product	proton affinity (kcal/mol)
chloro	O=C(CC(F)F)SCCl	O=C(CC(F)F)[SH+]CCl	177.6
cyanomethyl	N#CCCSC(=O)CC(F)F	N#CCC[SH+]C(=O)CC(F)F	180.5
chloromethyl	O=C(CC(F)F)SCCCl	O=C(CC(F)F)[SH+]CCCl	184.4
H	CSC(=O)CC(F)F	C[SH+]C(=O)CC(F)F	184.4
methoxycarbonyl	COC(=O)CSC(=O)CC(F)F	COC(=O)C[SH+]C(=O)CC(F)F	185.0
dihydroxyboryl	O=C(CC(F)F)SCB(O)O	O=C(CC(F)F)[SH+]CB(O)O	188.6